**Computed enthalpies of homolysis of NCc1snc2c([N+](=O)[O-])cnc(Cl)c12 (isolated molecules, 298.15 K, some bonds left out, ±0.6 kcal/mol)**

bond: radicals formed | enthalpy of homolysis (kcal/mol)
C-N: [NH2] + [CH2]c1snc2c([N+](=O)[O-])cnc(Cl)c12 | 70.4
C-H: N[CH]c1snc2c([N+](=O)[O-])cnc(Cl)c12 + [H] | 73.2
C-Cl: NCc1snc2c([N+](=O)[O-])cn[c]c12 + [Cl] | 91.6
N-H: [NH]Cc1snc2c([N+](=O)[O-])cnc(Cl)c12 + [H] | 100.7
C-C: [CH2]N + O=[N+]([O-])c1cnc(Cl)c2[c]snc12 | 103.3
C-H: NCc1snc2c([N+](=O)[O-])[c]nc(Cl)c12 + [H] | 111.8